# Reaction enthalpies from bond strengths (computed, gas phase, 298.15 K, bond dissociation enthalpies in kcal/mol, from a machine-learned potential, ±0.5 kcal/mol)

C=C(C)CN=CS(C)=O + chlorine, ClCl → CS(=O)C=NCCl + C=C(C)Cl
Broken: C-C in C=C(C)CN=CS(C)=O 85.8, Cl-Cl in chlorine, ClCl 57.8
Formed: C-Cl in CS(=O)C=NCCl 69.3, C-Cl in C=C(C)Cl 94.0
ΔH = 143.6 - 163.3 = -19.7 kcal/mol

C=CC=NCC#N + chloromethane, CCl → CC=CC=NCC#N + hydrogen chloride, Cl
Broken: C-H in C=CC=NCC#N 111.9, C-Cl in chloromethane, CCl 83.6
Formed: C-C in CC=CC=NCC#N 103.5, H-Cl in hydrogen chloride, Cl 103.0
ΔH = 195.5 - 206.5 = -11.0 kcal/mol